Computed bond dissociation enthalpies (isolated molecules, 298.15 K, ±0.5 kcal/mol)

**COC(=O)c1nccc(C(C)=O)n1**

bond	radicals formed	bond dissociation enthalpy (kcal/mol)
C-H	COC(=O)c1nc[c]c(C(C)=O)n1 + [H]	116.6
C-H	COC(=O)c1n[c]cc(C(C)=O)n1 + [H]	107.4
C-O	C[O] + CC(=O)c1ccnc([C]=O)n1	99.3
C-H	[CH2]OC(=O)c1nccc(C(C)=O)n1 + [H]	99.2
C-C	CO[C]=O + CC(=O)c1ccn[c]n1	98.1
C-H	[CH2]C(=O)c1ccnc(C(=O)OC)n1 + [H]	95.2
C-C	COC(=O)c1n[c]ccn1 + C[C]=O	92.7
C-C	COC(=O)c1nccc([C]=O)n1 + [CH3]	90.5
C-O	[CH3] + CC(=O)c1ccnc(C([O])=O)n1	86.9

**CC(=O)Nc1cccc(Br)n1**

bond	radicals formed	bond dissociation enthalpy (kcal/mol)
C-H	CC(=O)Nc1cc[c]c(Br)n1 + [H]	115.5
C-H	CC(=O)Nc1[c]ccc(Br)n1 + [H]	114.9
C-H	CC(=O)Nc1c[c]cc(Br)n1 + [H]	112.6
C-N	CC([NH])=O + Brc1ccc[c]n1	111.9
N-H	CC(=O)[N]c1cccc(Br)n1 + [H]	102.4
C-H	[CH2]C(=O)Nc1cccc(Br)n1 + [H]	98.0
C-C	[CH3] + O=[C]Nc1cccc(Br)n1	89.1
C-N	C[C]=O + [NH]c1cccc(Br)n1	87.2
C-Br	CC(=O)Nc1ccc[c]n1 + [Br]	78.1